**Conformers (computed, isolated molecules, atoms numbered as in the SMILES, hydrogens last, ±0.4 kJ/mol)**

O=C(/C=C\F)OCOC(F)(F)F:

conformer: shape | relative energy (kJ/mol)
- 1: O1-C2-C3-C4 -176°; O1-C2-O6-C7 4°; C2-O6-C7-O8 81°; O6-C7-O8-C9 73°; C7-O8-C9-F10 -71° | 0.00
- 2: O1-C2-C3-C4 1°; O1-C2-O6-C7 0°; C2-O6-C7-O8 178°; O6-C7-O8-C9 91°; C7-O8-C9-F10 -177° | 4.01
- 3: O1-C2-C3-C4 179°; O1-C2-O6-C7 0°; C2-O6-C7-O8 180°; O6-C7-O8-C9 -91°; C7-O8-C9-F10 -64° | 4.46
- 4: O1-C2-C3-C4 -1°; O1-C2-O6-C7 -4°; C2-O6-C7-O8 -84°; O6-C7-O8-C9 161°; C7-O8-C9-F10 176° | 4.79
- 5: O1-C2-C3-C4 178°; O1-C2-O6-C7 -4°; C2-O6-C7-O8 -83°; O6-C7-O8-C9 160°; C7-O8-C9-F10 57° | 5.32

O[C@H](/C=C/c1ccncc1)c1ccccc1:

- 1: H17-O1-C2-C3 170°; O1-C2-C3-C4 -2°; C3-C4-C5-C6 14°; O1-C2-C11-C12 -123° | 0.00
- 2: H17-O1-C2-C3 171°; O1-C2-C3-C4 -4°; C3-C4-C5-C6 -178°; O1-C2-C11-C12 -128° | 0.15
- 3: H17-O1-C2-C3 -53°; O1-C2-C3-C4 120°; C3-C4-C5-C6 174°; O1-C2-C11-C12 13° | 1.07
- 4: H17-O1-C2-C3 -178°; O1-C2-C3-C4 -134°; C3-C4-C5-C6 -166°; O1-C2-C11-C12 39° | 2.00

Nc1cccc(C(=O)NCc2ccccc2)c1:

- 1: H18-N1-C2-C3 -159°; C5-C6-C7-O8 157°; C6-C7-N9-C10 -176°; C7-N9-C10-C11 93°; N9-C10-C11-C12 -66° | 0.00
- 2: H18-N1-C2-C3 160°; C5-C6-C7-O8 160°; C6-C7-N9-C10 -175°; C7-N9-C10-C11 92°; N9-C10-C11-C12 108° | 0.52
- 3: H18-N1-C2-C3 27°; C5-C6-C7-O8 -153°; C6-C7-N9-C10 -175°; C7-N9-C10-C11 101°; N9-C10-C11-C12 122° | 1.11
- 4: H18-N1-C2-C3 27°; C5-C6-C7-O8 -157°; C6-C7-N9-C10 177°; C7-N9-C10-C11 160°; N9-C10-C11-C12 -62° | 1.96
- 5: H18-N1-C2-C3 28°; C5-C6-C7-O8 -158°; C6-C7-N9-C10 176°; C7-N9-C10-C11 177°; N9-C10-C11-C12 -82° | 2.51

OB(O)[C@H]1NCCC[C@H]1NC[C@H]1COCC[C@@H]2CCC[C@@]21S:

- 1: H23-O1-B2-O3 -178°; O1-B2-O3-H24 179°; O1-B2-C4-N5 -156°; C8-C9-N10-C11 -165°; C9-N10-C11-C12 173°; B2 on C4 axial; N10 on C9 equatorial; hydrogen bond O1-H···N10 1.90 Å; hydrogen bond O3-H···N5 2.24 Å | 0.00
- 2: H23-O1-B2-O3 -177°; O1-B2-O3-H24 179°; O1-B2-C4-N5 -157°; C8-C9-N10-C11 -169°; C9-N10-C11-C12 162°; B2 on C4 axial; N10 on C9 equatorial; hydrogen bond O1-H···N10 2.02 Å; hydrogen bond O3-H···N5 2.20 Å | 12.02
- 3: H23-O1-B2-O3 180°; O1-B2-O3-H24 178°; O1-B2-C4-N5 165°; C8-C9-N10-C11 -91°; C9-N10-C11-C12 -175°; B2 on C4 equatorial; N10 on C9 axial; hydrogen bond O3-H···N5 2.24 Å | 32.41
- 4: H23-O1-B2-O3 -11°; O1-B2-O3-H24 13°; O1-B2-C4-N5 172°; C8-C9-N10-C11 -62°; C9-N10-C11-C12 -165° | 48.70
- 5: H23-O1-B2-O3 1°; O1-B2-O3-H24 -2°; O1-B2-C4-N5 -54°; C8-C9-N10-C11 -162°; C9-N10-C11-C12 -168°; B2 on C4 axial; N10 on C9 equatorial | 49.91

OB(O)[C@H]1NCCC[C@H]1NC[C@@H]1COCC[C@@H]2CCC[C@]21S:

- 1: H23-O1-B2-O3 0°; O1-B2-O3-H24 -177°; O1-B2-C4-N5 26°; C8-C9-N10-C11 -166°; C9-N10-C11-C12 164°; B2 on C4 axial; N10 on C9 equatorial; hydrogen bond O3-H···N10 1.82 Å | 0.00
- 2: H23-O1-B2-O3 173°; O1-B2-O3-H24 -6°; O1-B2-C4-N5 -9°; C8-C9-N10-C11 -60°; C9-N10-C11-C12 -178°; B2 on C4 equatorial; N10 on C9 axial | 12.41
- 3: H23-O1-B2-O3 2°; O1-B2-O3-H24 -170°; O1-B2-C4-N5 60°; C8-C9-N10-C11 -60°; C9-N10-C11-C12 -179°; hydrogen bond O3-H···N10 1.80 Å | 25.00
- 4: H23-O1-B2-O3 2°; O1-B2-O3-H24 -6°; O1-B2-C4-N5 -51°; C8-C9-N10-C11 -64°; C9-N10-C11-C12 100°; B2 on C4 axial; N10 on C9 equatorial | 52.93

CC(=O)CC[C@H](F)Br:

- 1: C1-C2-C4-C5 -176°; C2-C4-C5-C6 64°; C4-C5-C6-F7 179° | 0.00
- 2: C1-C2-C4-C5 178°; C2-C4-C5-C6 -68°; C4-C5-C6-F7 -58° | 0.99
- 3: C1-C2-C4-C5 176°; C2-C4-C5-C6 -179°; C4-C5-C6-F7 57° | 2.58
- 4: C1-C2-C4-C5 -176°; C2-C4-C5-C6 -178°; C4-C5-C6-F7 -59° | 5.43
- 5: C1-C2-C4-C5 141°; C2-C4-C5-C6 -78°; C4-C5-C6-F7 51° | 6.47